**Vibrations of COC[C@@H](CC#N)c1ccccc1, C11H13NO, computed (isolated molecules, harmonic)**

Harmonic vibrations (cm^-1): 31, 48, 80, 98, 101, 154, 181, 235, 259, 292, 311, 363, 371, 412, 465, 542, 595, 625, 674, 714, 773, 777, 861, 877, 932, 944, 960, 991, 1005, 1009, 1020, 1051, 1078, 1104, 1132, 1173, 1175, 1189, 1207, 1219, 1230, 1247, 1258, 1311, 1330, 1347, 1367, 1389, 1433, 1470, 1483, 1490, 1501, 1512, 1527, 1536, 1631, 1654, 2294, 2988, 3002, 3028, 3060, 3061, 3074, 3125, 3146, 3169, 3184, 3193, 3201, 3210
Zero-point energy: 136.5 kcal/mol
Entropy at 298.15 K (vibrations below 60 cm^-1 counted as 60): 468.8 J/(mol K)
Rotational constants (GHz): 1.316, 0.492, 0.431